Relaxed molecules: calculated positions (Å); atoms in the order of the SMILES, hydrogens last

Positions:
C1 0.65 -3.26 -0.17
O2 0.00 -2.13 -0.71
C3 0.15 -1.00 0.12
C4 -0.51 0.18 -0.57
C5 -1.99 -0.02 -0.77
O6 -0.35 1.33 0.28
C7 0.81 2.01 0.17
C8 0.81 3.20 1.07
O9 1.71 1.69 -0.57
H10 1.73 -3.08 -0.08
H11 0.26 -3.51 0.81
H12 0.49 -4.08 -0.85
H13 1.22 -0.78 0.28
H14 -0.32 -1.17 1.09
H15 0.00 0.37 -1.52
H16 -2.16 -0.90 -1.39
H17 -2.49 -0.17 0.19
H18 -2.43 0.85 -1.26
H19 1.77 3.71 1.00
H20 0.64 2.89 2.10
H21 0.00 3.87 0.79

Bonds of each atom but hydrogen, with their lengths:
C1: O2 1.41, H10 1.10, H11 1.08, H12 1.08
O2: C1 1.41, C3 1.41
C3: O2 1.41, C4 1.52, H13 1.10, H14 1.09
C4: C3 1.52, C5 1.51, O6 1.44, H15 1.09
C5: C4 1.51, H16 1.09, H17 1.09, H18 1.09
O6: C4 1.44, C7 1.35
C7: O6 1.35, C8 1.49, O9 1.21
C8: C7 1.49, H19 1.09, H20 1.09, H21 1.09
O9: C7 1.21

Double bond: C7=O9

C4 [C@@H]: H15, C5, O6 clockwise seen from C3

SMILES: COC[C@@H](C)OC(C)=O

Positions:
C1 -1.15 0.43 4.67
C2 -1.18 1.04 3.63
C3 -1.22 1.76 2.36
C4 -1.18 0.83 1.18
C5 -0.25 0.90 0.22
C6 -0.24 0.00 -0.92
C7 0.68 0.03 -1.89
S8 0.53 -1.07 -3.27
C9 2.07 -1.95 -2.97
O10 -0.57 -2.02 -2.96
H11 -1.12 -0.11 5.59
H12 -2.14 2.35 2.33
H13 -0.38 2.46 2.31
H14 -1.95 0.07 1.14
H15 0.53 1.65 0.27
H16 -1.02 -0.75 -0.99
H17 1.49 0.75 -1.93
H18 2.91 -1.25 -3.02
H19 2.17 -2.70 -3.76
H20 2.01 -2.43 -1.99

Bonds of each atom but hydrogen, with their lengths:
C1: C2 1.21, H11 1.07
C2: C1 1.21, C3 1.46
C3: C2 1.46, C4 1.50, H12 1.09, H13 1.09
C4: C3 1.50, C5 1.34, H14 1.08
C5: C4 1.34, C6 1.45, H15 1.08
C6: C5 1.45, C7 1.34, H16 1.08
C7: C6 1.34, S8 1.77, H17 1.08
S8: C7 1.77, C9 1.80, O10 1.49
C9: S8 1.80, H18 1.09, H19 1.09, H20 1.09
O10: S8 1.49

Double bonds: C4=C5, C6=C7, S8=O10
Triple bond: C1#C2

C4=C5 E: C3 and C6 on opposite sides
C6=C7 E: C5 and S8 on opposite sides

SMILES: C#CC/C=C/C=C/[S@@](C)=O

Positions:
C1 1.98 -3.10 -1.70
C2 1.10 -3.03 -0.87
C3 0.02 -2.89 0.10
C4 -1.16 -2.09 -0.46
C5 -0.80 -0.68 -0.86
C6 -1.98 0.10 -1.41
O7 -0.32 -0.03 0.36
C8 0.48 1.02 0.19
O9 0.81 1.49 -0.86
C10 0.93 1.51 1.55
O11 1.67 2.71 1.46
C12 0.95 3.84 1.60
F13 0.46 3.96 2.85
F14 -0.10 3.89 0.78
F15 1.74 4.87 1.37
H16 2.76 -3.18 -2.42
H17 -0.32 -3.88 0.39
H18 0.40 -2.41 0.99
H19 -1.56 -2.59 -1.34
H20 -1.95 -2.06 0.29
H21 0.02 -0.68 -1.57
H22 -2.34 -0.39 -2.31
H23 -2.79 0.13 -0.68
H24 -1.68 1.11 -1.66
H25 1.60 0.77 1.98
H26 0.07 1.61 2.21

Bonds of each atom but hydrogen, with their lengths:
C1: C2 1.21, H16 1.06
C2: C1 1.21, C3 1.46
C3: C2 1.46, C4 1.53, H17 1.09, H18 1.08
C4: C3 1.53, C5 1.51, H19 1.09, H20 1.09
C5: C4 1.51, C6 1.52, O7 1.46, H21 1.08
C6: C5 1.52, H22 1.09, H23 1.09, H24 1.08
O7: C5 1.46, C8 1.33
C8: O7 1.33, O9 1.20, C10 1.51
O9: C8 1.20
C10: C8 1.51, O11 1.41, H25 1.09, H26 1.09
O11: C10 1.41, C12 1.35
C12: O11 1.35, F13 1.35, F14 1.33, F15 1.32
F13: C12 1.35
F14: C12 1.33
F15: C12 1.32

Double bond: C8=O9
Triple bond: C1#C2

C5 [C@@H]: H21, C6, O7 clockwise seen from C4

SMILES: C#CCC[C@@H](C)OC(=O)COC(F)(F)F

Positions:
C1 -0.53 0.99 -2.91
C2 -0.76 0.01 -1.81
O3 -1.81 -0.52 -1.55
O4 0.39 -0.22 -1.13
C5 0.30 -1.11 -0.01
C6 0.10 -0.36 1.30
N7 -1.09 0.43 1.23
O8 0.00 -1.32 2.33
C9 1.24 0.62 1.58
Cl10 2.78 -0.23 1.88
H11 -0.22 1.94 -2.48
H12 -1.44 1.12 -3.47
H13 0.28 0.65 -3.55
H14 1.23 -1.66 0.02
H15 -0.53 -1.80 -0.15
H16 -1.86 -0.10 0.84
H17 -1.35 0.74 2.16
H18 0.88 -1.65 2.53
H19 1.39 1.27 0.72
H20 1.01 1.20 2.46

Bonds of each atom but hydrogen, with their lengths:
C1: C2 1.49, H11 1.09, H12 1.08, H13 1.09
C2: C1 1.49, O3 1.20, O4 1.36
O3: C2 1.20
O4: C2 1.36, C5 1.43
C5: O4 1.43, C6 1.52, H14 1.08, H15 1.09
C6: C5 1.52, N7 1.43, O8 1.41, C9 1.53
N7: C6 1.43, H16 1.01, H17 1.01
O8: C6 1.41, H18 0.96
C9: C6 1.53, Cl10 1.78, H19 1.09, H20 1.08
Cl10: C9 1.78

Double bond: C2=O3

SMILES: CC(=O)OC[C@@](N)(O)CCl

Positions:
N1 2.42 1.99 1.44
C2 1.27 1.97 1.44
C3 -0.19 1.92 1.42
C4 -0.74 1.07 0.28
O5 -1.74 1.42 -0.30
C6 -0.04 -0.20 -0.03
C7 -0.50 -0.99 -1.00
C8 0.15 -2.28 -1.38
F9 -0.71 -3.30 -1.24
F10 1.22 -2.56 -0.63
F11 0.54 -2.26 -2.66
H12 -0.54 1.48 2.36
H13 -0.61 2.92 1.34
H14 0.85 -0.46 0.53
H15 -1.38 -0.72 -1.57

Bonds of each atom but hydrogen, with their lengths:
N1: C2 1.15
C2: N1 1.15, C3 1.46
C3: C2 1.46, C4 1.52, H12 1.10, H13 1.09
C4: C3 1.52, O5 1.21, C6 1.48
O5: C4 1.21
C6: C4 1.48, C7 1.33, H14 1.08
C7: C6 1.33, C8 1.49, H15 1.08
C8: C7 1.49, F9 1.34, F10 1.34, F11 1.34
F9: C8 1.34
F10: C8 1.34
F11: C8 1.34

Double bonds: C4=O5, C6=C7
Triple bond: N1#C2

C6=C7 E: C4 and C8 on opposite sides

SMILES: N#CCC(=O)/C=C/C(F)(F)F

Positions:
C1 1.30 -3.23 -0.05
C2 1.46 -1.74 0.06
O3 2.53 -1.20 0.25
N4 0.29 -1.02 -0.05
C5 0.25 0.36 0.06
C6 -0.87 1.09 -0.05
C7 -0.86 2.53 0.07
C8 -1.97 3.27 -0.03
Cl9 -1.95 4.99 0.11
H10 2.13 -3.63 -0.63
H11 1.35 -3.66 0.95
H12 0.36 -3.53 -0.51
H13 -0.57 -1.52 -0.22
H14 1.22 0.80 0.23
H15 -1.82 0.60 -0.23
H16 0.09 3.02 0.24
H17 -2.95 2.86 -0.20

Bonds of each atom but hydrogen, with their lengths:
C1: C2 1.50, H10 1.09, H11 1.09, H12 1.09
C2: C1 1.50, O3 1.21, N4 1.38
O3: C2 1.21
N4: C2 1.38, C5 1.38, H13 1.01
C5: N4 1.38, C6 1.34, H14 1.08
C6: C5 1.34, C7 1.45, H15 1.08
C7: C6 1.45, C8 1.34, H16 1.08
C8: C7 1.34, Cl9 1.73, H17 1.08
Cl9: C8 1.73

Double bonds: C2=O3, C5=C6, C7=C8

C5=C6 E: N4 and C7 on opposite sides
C7=C8 E: C6 and Cl9 on opposite sides

SMILES: CC(=O)N/C=C/C=C/Cl